Calculated conformers of CC(=O)c1ccc(N)nc1 (isolated molecules, atoms numbered as in the SMILES, hydrogens last, ±0.004 eV):

conformer	shape	ΔE (eV)
1	C1-C2-C4-C5 -180°; C6-C7-N8-H16 166°	0.000
2	C1-C2-C4-C5 1°; C6-C7-N8-H16 166°	0.042